## Acidities (calculated, isolated molecules, 298.15 K, from a machine-learned potential, ±0.6 kcal/mol)

### CN1CC1CO

ion formed: atom, deprotonation enthalpy (kcal/mol)
CN1CC1C[O-]: O, 377.7

### CN1CCC(C=CS(=O)(=O)c2ncc(F)[nH]2)(NNC(F)F)C(Cl)C1

CN1CCC(C=CS(=O)(=O)c2ncc(F)[n-]2)(NNC(F)F)C(Cl)C1: N, 313.9
CN1CCC(C=CS(=O)(=O)c2ncc(F)[nH]2)(N[N-]C(F)F)C(Cl)C1: N, 348.3